Computed bond lengths and angles (isolated molecules, atoms numbered as in the SMILES, hydrogens last):

O=Cc1c(/N=C\[C@]2(CCO)CCCS2)ccc2c1CCO2:

| bond | length (Å) |
| --- | --- |
| O1=C2 | 1.214 |
| C2-C3 | 1.477 |
| C3:C4 | 1.409 |
| C4-N5 | 1.416 |
| N5=C6 | 1.272 |
| C6-C7 | 1.525 |
| C7-C8 | 1.536 |
| C8-C9 | 1.515 |
| C9-O10 | 1.424 |
| C7-C11 | 1.535 |
| C11-C12 | 1.520 |
| C12-C13 | 1.522 |
| C13-S14 | 1.821 |
| C4:C15 | 1.396 |
| C15:C16 | 1.392 |
| C16:C17 | 1.385 |
| C17:C18 | 1.385 |
| C18-C19 | 1.504 |
| C19-C20 | 1.535 |
| C20-O21 | 1.447 |
| C18:C3 | 1.393 |
| S14-C7 | 1.849 |
| O21-C17 | 1.361 |

| angle | value (degrees) |
| --- | --- |
| O1-C2-C3 | 123.6 |
| C2-C3-C4 | 120.6 |
| C2-C3-C18 | 120.9 |
| C4-C3-C18 | 118.4 |
| C3-C4-N5 | 120.7 |
| C3-C4-C15 | 119.9 |
| N5-C4-C15 | 119.1 |
| C4-N5-C6 | 122.8 |
| N5-C6-C7 | 131.3 |
| C6-C7-C8 | 112.9 |
| C6-C7-C11 | 108.6 |
| C6-C7-S14 | 109.6 |
| C8-C7-C11 | 113.1 |
| C8-C7-S14 | 108.5 |

O=Cc1c(Nc2ncn[nH]2)ccc2cccnc12:

| bond | length (Å) |
| --- | --- |
| O1=C2 | 1.230 |
| C2-C3 | 1.459 |
| C3:C4 | 1.402 |
| C4-N5 | 1.373 |
| N5-C6 | 1.369 |
| C6:N7 | 1.319 |
| N7:C8 | 1.366 |
| C8:N9 | 1.313 |
| N9:N10 | 1.361 |
| C4:C11 | 1.423 |
| C11:C12 | 1.364 |
| C12:C13 | 1.418 |
| C13:C14 | 1.408 |
| C14:C15 | 1.371 |
| C15:C16 | 1.408 |
| C16:N17 | 1.316 |
| N17:C18 | 1.360 |
| C18:C3 | 1.432 |
| N10:C6 | 1.348 |
| C18:C13 | 1.414 |

| angle | value (degrees) |
| --- | --- |
| O1-C2-C3 | 124.8 |
| C2-C3-C4 | 122.1 |
| C2-C3-C18 | 118.5 |
| C4-C3-C18 | 119.4 |
| C3-C4-N5 | 118.0 |
| C3-C4-C11 | 120.3 |
| N5-C4-C11 | 121.7 |
| C4-N5-C6 | 128.9 |
| N5-C6-N7 | 129.7 |
| N5-C6-N10 | 120.3 |
| N7-C6-N10 | 110.0 |
| C6-N7-C8 | 102.4 |
| N7-C8-N9 | 115.7 |
| C8-N9-N10 | 101.7 |